Calculated conformers of C1CS[C@H]2CC[C@@]2(/N=N/[C@@H]2CCOO2)C1 (gas phase, atoms numbered as in the SMILES, hydrogens last, ±0.1 kcal/mol):

conformer	shape	ΔE (kcal/mol)
1	C6-C7-N8-N9 16°; N8-N9-C10-C11 -113°; C5 on C4 axial; C6 on C7 axial; N8 on C7 axial	0.00
2	C6-C7-N8-N9 19°; N8-N9-C10-C11 -123°; C5 on C4 axial; C6 on C7 axial; N8 on C7 axial	1.25
3	C6-C7-N8-N9 -130°; N8-N9-C10-C11 -119°; C5 on C4 axial; C6 on C7 axial; N8 on C7 equatorial	2.34
4	C6-C7-N8-N9 35°; N8-N9-C10-C11 -120°; C5 on C4 axial; C6 on C7 axial; N8 on C7 equatorial	3.20
5	C6-C7-N8-N9 30°; N8-N9-C10-C11 -121°	3.40